## Geometry, calculated (gas phase, Å, at the energy minimum)

### CP(C)c1cccc(Cc2ccco2)c1, C13H15OP

Rotational constants (GHz): 0.930, 0.288, 0.255

30
CP(C)c1cccc(Cc2ccco2)c1
C -0.8716 -3.1751 -0.3198
H 0.6265 1.4674 2.0303
C -2.7966 3.2960 1.5630
H -1.4881 -2.8845 -1.1690
C 1.6602 -0.7420 -2.0922
C 0.7465 -0.3752 0.0972
C 0.9197 0.9986 -0.0390
H 1.6037 2.5630 -1.3379
C -0.9640 2.2931 0.9078
H 2.7260 -3.2106 0.8068
H -1.7714 1.3852 -0.8893
H -3.3538 3.9110 2.2445
H 1.4933 -4.4329 1.1236
C 1.4683 1.4953 -1.2214
H 1.9500 -1.4186 -2.8856
C -3.1124 2.6543 0.4148
H 0.3132 -0.7523 1.0168
C 1.8381 0.6303 -2.2429
H 2.2659 1.0230 -3.1547
C 0.4746 1.9323 1.0539
C 1.6529 -3.3880 0.8581
C -1.9127 1.9958 -0.0151
H -1.1147 -2.5367 0.5301
H -1.1095 -4.2078 -0.0647
H -4.0738 2.6466 -0.0665
H 1.0780 2.8424 1.0405
H 1.2255 -2.7587 1.6392
C 1.1116 -1.2620 -0.9192
O -1.4884 3.0888 1.8828
P 0.9031 -3.0787 -0.7917

### CS(=O)(=O)Cc1cccc(-c2ccc(F)cc2)c1, C14H13FO2S

Rotational constants (GHz): 0.771, 0.182, 0.154

31
CS(=O)(=O)Cc1cccc(-c2ccc(F)cc2)c1
H -0.0763 -1.2167 0.7293
H 1.7121 -0.8260 -3.1354
H -0.4914 0.5021 2.1840
O 2.3708 -1.4279 1.5916
C -0.8650 0.3663 -0.4891
H 0.2047 1.0692 -3.6362
H 4.3690 -0.7076 -1.1976
C -0.7743 1.0016 -1.7315
C 0.9940 -0.4936 -2.3968
C 3.8950 -0.4329 -0.2592
H 4.6465 -0.1630 0.4789
C -3.1063 1.2617 0.1715
H -2.1166 1.2586 3.9050
C -1.8303 0.8231 0.5334
H 2.4102 -2.6044 -1.7084
C 0.9192 -1.1362 -1.1630
C -1.4811 0.8223 1.8869
C -3.6316 1.6748 2.4579
H 3.1806 0.3746 -0.3918
C -4.0165 1.6897 1.1298
C -0.0160 -0.7081 -0.2230
H -1.4117 1.8483 -1.9463
C 0.1434 0.5698 -2.6797
H -3.4019 1.2474 -0.8685
H 1.3423 -3.1170 -0.3927
H -5.0088 2.0202 0.8623
C -2.3783 1.2483 2.8577
S 3.0675 -1.8427 0.4074
F -4.5042 2.0884 3.3908
O 4.0014 -2.9283 0.4705
C 1.8536 -2.2620 -0.8377

### CS(=O)(=O)Cc1cccc(C#N)c1, C9H9NO2S

Rotational constants (GHz): 1.555, 0.392, 0.346

22
CS(=O)(=O)Cc1cccc(C#N)c1
C 0.1265 -2.6400 0.1730
H 0.1792 0.4724 2.0305
O -2.4521 -2.9734 0.0641
C -0.4317 1.0026 -1.2632
C 2.2278 2.1412 1.7951
C -1.6824 -0.5049 0.3192
H -2.6464 -0.1932 -0.0854
C 0.2892 0.8616 1.0271
C 0.5980 1.8938 -1.5364
S -1.4362 -2.1033 -0.4478
H 0.8977 -1.9415 -0.1389
H 0.0730 -2.7234 1.2552
H 0.2952 -3.6176 -0.2725
C 1.4814 2.2766 -0.5352
H -1.7968 -0.6851 1.3865
H -1.1047 0.6912 -2.0490
C -0.5922 0.4792 0.0219
N 2.9594 2.4447 2.6398
H 0.7146 2.2906 -2.5341
C 1.3231 1.7579 0.7495
O -1.3075 -1.8982 -1.8614
H 2.2850 2.9689 -0.7381